# Computed effects of one substituent (isolated molecules, 298.15 K, ±3 kJ/mol)

## Addition of hydrogen cyanide to the carbonyl group with C#N

{"substituent": "carbamoyl", "molecule": "Cc1ccc(CC(=O)CC(N)=O)cc1", "product": "Cc1ccc(CC(O)(C#N)CC(N)=O)cc1", "reaction_enthalpy_kj_per_mol": -57}
{"substituent": "H", "molecule": "CC(=O)Cc1ccc(C)cc1", "product": "Cc1ccc(CC(C)(O)C#N)cc1", "reaction_enthalpy_kj_per_mol": -53}
{"substituent": "cyclobutyl", "molecule": "Cc1ccc(CC(=O)CC2CCC2)cc1", "product": "Cc1ccc(CC(O)(C#N)CC2CCC2)cc1", "reaction_enthalpy_kj_per_mol": -51}
{"substituent": "difluoromethyl", "molecule": "Cc1ccc(CC(=O)CC(F)F)cc1", "product": "Cc1ccc(CC(O)(C#N)CC(F)F)cc1", "reaction_enthalpy_kj_per_mol": -49}
{"substituent": "cyano", "molecule": "Cc1ccc(CC(=O)CC#N)cc1", "product": "Cc1ccc(CC(O)(C#N)CC#N)cc1", "reaction_enthalpy_kj_per_mol": -48}
{"substituent": "silyl", "molecule": "Cc1ccc(CC(=O)C[SiH3])cc1", "product": "Cc1ccc(CC(O)(C#N)C[SiH3])cc1", "reaction_enthalpy_kj_per_mol": -42}

## Bond dissociation enthalpy

{"substituent": "acetamido", "molecule": "CC(=O)Nc1cc(S)n[nH]1", "product": "CC(=O)NC1=CC(S)=N[N]1 + [H]", "bond_dissociation_enthalpy_kj_per_mol": 385}
{"substituent": "fluoro", "molecule": "Fc1cc(S)n[nH]1", "product": "FC1=CC(S)=N[N]1 + [H]", "bond_dissociation_enthalpy_kj_per_mol": 393}
{"substituent": "tert-butyl", "molecule": "CC(C)(C)c1cc(S)n[nH]1", "product": "CC(C)(C)C1=CC(S)=N[N]1 + [H]", "bond_dissociation_enthalpy_kj_per_mol": 402}
{"substituent": "bromo", "molecule": "Sc1cc(Br)[nH]n1", "product": "SC1=N[N]C(Br)=C1 + [H]", "bond_dissociation_enthalpy_kj_per_mol": 403}
{"substituent": "H", "molecule": "Sc1cc[nH]n1", "product": "SC1=N[N]C=C1 + [H]", "bond_dissociation_enthalpy_kj_per_mol": 414}
{"substituent": "propargyl", "molecule": "C#CCc1cc(S)n[nH]1", "product": "C#CCC1=CC(S)=N[N]1 + [H]", "bond_dissociation_enthalpy_kj_per_mol": 414}
{"substituent": "methoxycarbonyl", "molecule": "COC(=O)c1cc(S)n[nH]1", "product": "COC(=O)C1=CC(S)=N[N]1 + [H]", "bond_dissociation_enthalpy_kj_per_mol": 426}
{"substituent": "carboxy", "molecule": "O=C(O)c1cc(S)n[nH]1", "product": "O=C(O)C1=CC(S)=N[N]1 + [H]", "bond_dissociation_enthalpy_kj_per_mol": 426}